Bonds broken and formed (computed, isolated molecules, 298.15 K, bond dissociation enthalpies in kJ/mol, from a machine-learned potential, ±2 kJ/mol)

COP(C)(=O)OCC=O + chlorine, ClCl -> hydrogen chloride, Cl + COP(C)(=O)OC(Cl)C=O
Broken: H-C in COP(C)(=O)OCC=O 372.6, Cl-Cl in chlorine, ClCl 242.0
Formed: H-Cl in hydrogen chloride, Cl 431.1, C-Cl in COP(C)(=O)OC(Cl)C=O 299.7
ΔH = 614.6 - 730.8 = -116.2 kJ/mol